Conformers, calculated (isolated molecules, atoms numbered as in the SMILES, hydrogens last, ±0.1 kcal/mol)

**CO[C@H]1C(=O)N[C@@H]1P(C)C**

| conformer | shape | energy above the lowest (kcal/mol) |
| --- | --- | --- |
| 1 | C1-O2-C3-C4 78°; N6-C7-P8-C9 -42° | 0.00 |
| 2 | C1-O2-C3-C4 79°; N6-C7-P8-C9 80° | 0.25 |
| 3 | C1-O2-C3-C4 78°; N6-C7-P8-C9 -66° | 0.28 |
| 4 | C1-O2-C3-C4 -40°; N6-C7-P8-C9 59° | 0.84 |
| 5 | C1-O2-C3-C4 -38°; N6-C7-P8-C9 -66° | 1.07 |

**CO[C@H]1C(=O)N[C@H]1c1cccs1**

| conformer | shape | energy above the lowest (kcal/mol) |
| --- | --- | --- |
| 1 | C1-O2-C3-C4 179°; N6-C7-C8-C9 -135° | 0.00 |
| 2 | C1-O2-C3-C4 179°; N6-C7-C8-C9 43° | 0.11 |
| 3 | C1-O2-C3-C4 78°; N6-C7-C8-C9 29° | 0.38 |
| 4 | C1-O2-C3-C4 79°; N6-C7-C8-C9 40° | 0.50 |

**CO[C@H]1C(=O)N[C@H]1c1ccncc1**

| conformer | shape | energy above the lowest (kcal/mol) |
| --- | --- | --- |
| 1 | C1-O2-C3-C4 78°; N6-C7-C8-C9 -153° | 0.00 |
| 2 | C1-O2-C3-C4 177°; N6-C7-C8-C9 -142° | 0.14 |
| 3 | C1-O2-C3-C4 -29°; N6-C7-C8-C9 170° | 0.73 |

**CO[C@H]1NC(=O)[C@H]1P(C)C**

| conformer | shape | energy above the lowest (kcal/mol) |
| --- | --- | --- |
| 1 | C1-O2-C3-N4 171°; C5-C7-P8-C9 -72° | 0.00 |
| 2 | C1-O2-C3-N4 73°; C5-C7-P8-C9 31° | 0.64 |
| 3 | C1-O2-C3-N4 71°; C5-C7-P8-C9 -80° | 1.98 |

**CO[C@H]1NC(=O)[C@@H]1P(C)C**

| conformer | shape | energy above the lowest (kcal/mol) |
| --- | --- | --- |
| 1 | C1-O2-C3-N4 75°; C5-C7-P8-C9 68° | 0.00 |
| 2 | C1-O2-C3-N4 180°; C5-C7-P8-C9 67° | 0.08 |
| 3 | C1-O2-C3-N4 -57°; C5-C7-P8-C9 67° | 0.38 |

**CO[C@H]1NC(=O)[C@H]1c1ccc(C)cc1**

| conformer | shape | energy above the lowest (kcal/mol) |
| --- | --- | --- |
| 1 | C1-O2-C3-N4 176°; C5-C7-C8-C9 39° | 0.00 |
| 2 | C1-O2-C3-N4 -39°; C5-C7-C8-C9 160° | 0.96 |
| 3 | C1-O2-C3-N4 75°; C5-C7-C8-C9 -147° | 1.25 |